A distorted molecule, calculated positions (Å) and forces (eV/Å, ±0.009). Atoms in the order of the SMILES, hydrogens last

FC(F)[C@@H]1CC[C@@H]1Br

Energy above the relaxed shape: 0.552 eV

atom x y z Fx Fy Fz
F1 2.299 0.609 -1.247 -0.114 -0.024 0.015
C2 1.661 -0.046 -0.238 -0.034 -0.236 0.288
F3 1.703 0.775 0.845 0.009 0.015 -0.026
C4 0.245 -0.329 -0.660 -1.035 -0.670 -0.239
C5 -0.680 0.913 -0.596 0.068 -0.172 0.200
C6 -1.220 0.415 0.769 -0.559 -0.956 -0.666
C7 -0.755 -1.042 0.352 6.289 5.755 3.749
Br8 0.122 -2.052 1.808 -0.412 -0.019 -0.431
H9 2.229 -0.943 0.001 0.005 0.015 -0.004
H10 0.295 -0.868 -1.604 0.117 0.168 -0.149
H11 -0.181 1.877 -0.601 0.003 0.006 -0.001
H12 -1.435 0.886 -1.377 0.001 -0.002 -0.011
H13 -2.289 0.473 0.953 -0.062 0.242 0.006
H14 -0.674 0.859 1.596 0.116 -0.380 0.007
H15 -1.412 -1.603 -0.056 -4.392 -3.741 -2.738